Enthalpies of isomers, calculated (isolated molecules, 298.15 K, ±0.01 eV):

C5H8O3

| isomer | ΔH relative to the lowest isomer listed (eV) |
| --- | --- |
| C=C(O)CO/C=C\O | 0.000 |
| C=C(O)CO/C=C/O | 0.183 |

C14H22N6

| isomer | ΔH relative to the lowest isomer listed (eV) |
| --- | --- |
| Nc1ncnnc1/N=N/[C@]12CCCCC[C@H]1CCCC2 | 0.000 |
| Nc1ncnnc1/N=N/[C@]12CCCCC[C@@H]1CCCC2 | 0.022 |